**Calculated geometry and vibrations (gas phase, Å, at the energy minimum)**

**COC[C@](O)(C#N)C[Si](C)(C)C, C8H17NO2Si**

29
COC[C@](O)(C#N)C[Si](C)(C)C
C -0.976 1.621 -2.111
C 1.733 0.254 -0.915
Si -1.549 1.187 -0.392
H -3.251 -0.356 0.537
O 0.057 -1.418 -0.699
H -3.783 0.328 -0.998
H 2.349 -0.483 1.550
H -2.587 -0.976 -0.975
H 3.777 -3.647 0.601
H 1.019 -1.653 1.783
C 0.823 -0.469 0.016
H 2.702 -3.406 1.997
H -0.629 0.739 -2.648
C -2.920 -0.074 -0.464
C -2.161 2.721 0.483
H -1.389 3.491 0.521
C 3.271 -2.904 1.210
H -0.162 2.346 -2.101
H -1.807 2.053 -2.672
C 1.684 -1.192 1.045
H -3.024 3.142 -0.036
H -0.575 0.031 1.544
H 0.456 1.368 1.053
H 0.655 -2.142 -0.922
C -0.126 0.524 0.676
H 4.013 -2.247 1.670
O 2.417 -2.175 0.355
H -2.467 2.502 1.507
N 2.449 0.834 -1.613

Frequencies (harmonic, cm-1): 35, 52, 80, 90, 114, 146, 151, 157, 170, 180, 189, 198, 200, 220, 226, 234, 268, 321, 374, 400, 451, 488, 580, 617, 660, 681, 686, 705, 711, 717, 757, 784, 823, 868, 876, 882, 942, 998, 1083, 1093, 1145, 1182, 1186, 1229, 1234, 1262, 1287, 1291, 1298, 1314, 1380, 1420, 1454, 1456, 1460, 1462, 1469, 1473, 1479, 1481, 1502, 1506, 1520, 2282, 2997, 3008, 3024, 3026, 3029, 3030, 3049, 3070, 3082, 3105, 3107, 3109, 3112, 3126, 3130, 3152, 3771
Zero-point energy: 633 kJ/mol
Entropy at 298.15 K (vibrations below 60 cm^-1 counted as 60): 539.6 J/(mol K)
Rotational constants (GHz): 1.436, 0.439, 0.402

**OCc1cc(CF)no1, C5H6FNO2**

15
OCc1cc(CF)no1
H -1.253 -2.787 -1.152
C -0.328 -0.411 -0.723
C 0.112 0.790 1.043
H 0.812 2.704 1.681
C 0.646 0.376 -0.208
C 0.716 1.689 2.063
H 0.387 -1.025 -2.609
C -0.473 -1.209 -1.972
H -1.372 -0.887 -2.504
O -1.370 -0.470 0.130
H 1.604 0.610 -0.633
O -0.501 -2.601 -1.719
F 1.988 1.244 2.381
H 0.108 1.689 2.964
N -1.076 0.286 1.258

Frequencies (harmonic, cm-1): 45, 59, 112, 165, 273, 276, 343, 418, 475, 609, 665, 751, 783, 823, 932, 983, 996, 1018, 1039, 1072, 1084, 1158, 1196, 1268, 1317, 1377, 1404, 1419, 1479, 1504, 1513, 1538, 1658, 3038, 3074, 3135, 3138, 3283, 3837
Zero-point energy: 295 kJ/mol
Entropy at 298.15 K (vibrations below 60 cm^-1 counted as 60): 387.4 J/(mol K)
Rotational constants (GHz): 4.332, 0.848, 0.772

**C[C@H]1O[C@]2(F)SCC[C@]2([C@@H](O)c2ccccc2)S1, C13H15FO2S2**

33
C[C@H]1O[C@]2(F)SCC[C@]2([C@@H](O)c2ccccc2)S1
C -1.202 -1.610 -2.172
H 1.957 4.730 1.411
C -1.345 -0.328 1.419
H 0.498 -1.339 -3.436
H 1.541 3.176 3.295
C -0.552 -1.607 -3.529
H -1.407 0.754 1.517
H 1.999 3.866 -0.906
S -1.072 0.019 -1.321
C 1.571 1.846 -0.333
C 1.316 1.461 2.027
S -2.438 -2.618 0.575
H -0.641 -2.594 -3.981
C 1.316 0.971 0.722
F 0.143 -3.018 0.663
C 1.024 -0.484 0.465
H -3.319 -0.381 0.528
H 1.150 0.782 2.854
H -1.046 -0.882 -4.174
H 1.600 1.460 -1.341
H 1.596 -1.825 -0.818
C -0.758 -2.241 -0.013
C -2.722 -0.949 1.235
O 1.811 -0.907 -0.626
C 1.778 3.681 1.220
C 1.800 3.194 -0.082
H -0.881 -0.726 2.325
C -0.488 -0.733 0.226
H -2.260 -1.872 -2.222
H 1.285 -1.051 1.365
C 1.541 2.810 2.278
H -3.257 -1.039 2.177
O -0.539 -2.548 -1.347

Frequencies (harmonic, cm-1): 37, 48, 69, 82, 118, 168, 186, 202, 230, 236, 246, 262, 292, 303, 314, 340, 375, 399, 413, 430, 458, 499, 518, 552, 583, 612, 625, 636, 674, 694, 711, 715, 757, 786, 858, 862, 888, 927, 941, 947, 990, 998, 1007, 1018, 1039, 1040, 1049, 1072, 1095, 1106, 1122, 1131, 1144, 1150, 1173, 1188, 1195, 1198, 1225, 1234, 1260, 1302, 1312, 1339, 1346, 1362, 1363, 1379, 1420, 1442, 1480, 1488, 1491, 1492, 1498, 1534, 1634, 1655, 3020, 3040, 3048, 3062, 3083, 3112, 3131, 3143, 3144, 3168, 3182, 3193, 3205, 3222, 3808
Zero-point energy: 685 kJ/mol
Entropy at 298.15 K (vibrations below 60 cm^-1 counted as 60): 534.8 J/(mol K)
Rotational constants (GHz): 0.635, 0.274, 0.240